Computed reaction enthalpies from bond strengths (isolated molecules, 298.15 K, bond dissociation enthalpies in kcal/mol, from a machine-learned potential, ±0.5 kcal/mol):

CSc1ccc(C)cn1 + hydrogen chloride, Cl -> chloromethane, CCl + Cc1ccc(S)nc1
Broken: C-S in CSc1ccc(C)cn1 73.0, Cl-H in hydrogen chloride, Cl 103.0
Formed: C-Cl in chloromethane, CCl 83.6, S-H in Cc1ccc(S)nc1 85.4
ΔH = 176.0 - 169.0 = 7.0 kcal/mol

CSc1ccc(C=O)nc1 + hydrogen peroxide, OO -> formic acid, O=CO + CSc1ccc(O)nc1
Broken: C-C in CSc1ccc(C=O)nc1 95.2, O-O in hydrogen peroxide, OO 50.1
Formed: C-O in formic acid, O=CO 109.2, C-O in CSc1ccc(O)nc1 115.0
ΔH = 145.3 - 224.2 = -78.9 kcal/mol